Conformers of NC(=O)c1cccc(/N=N/[C@H]2CCO[C@H](OC(F)(F)F)C2)c1 (calculated, isolated molecules, atoms numbered as in the SMILES, hydrogens last, ±0.1 kcal/mol)

conformer: shape | relative energy (kcal/mol)
1: H23-N1-C2-O3 -162°; N1-C2-C4-C5 -163°; C7-C8-N9-N10 -178°; N9-N10-C11-C12 123°; O14-C15-O16-C17 65°; N10 on C11 equatorial; O16 on C15 axial | 0.00
2: H23-N1-C2-O3 -162°; N1-C2-C4-C5 -163°; C7-C8-N9-N10 -178°; N9-N10-C11-C12 124°; O14-C15-O16-C17 87°; N10 on C11 equatorial; O16 on C15 axial | 0.23
3: H23-N1-C2-O3 9°; N1-C2-C4-C5 163°; C7-C8-N9-N10 -170°; N9-N10-C11-C12 126°; O14-C15-O16-C17 87°; N10 on C11 equatorial; O16 on C15 axial | 0.25
4: H23-N1-C2-O3 159°; N1-C2-C4-C5 -21°; C7-C8-N9-N10 7°; N9-N10-C11-C12 121°; O14-C15-O16-C17 81°; N10 on C11 equatorial; O16 on C15 axial | 0.76
5: H23-N1-C2-O3 -160°; N1-C2-C4-C5 -162°; C7-C8-N9-N10 -2°; N9-N10-C11-C12 -124°; O14-C15-O16-C17 66°; N10 on C11 equatorial; O16 on C15 axial | 0.77